**Calculated conformers (gas phase, atoms numbered as in the SMILES, hydrogens last, machine-learned potential, ±0.1 kcal/mol)**

C=C(/C=C\O)C(C)(C)C

conformer: shape | ΔE (kcal/mol)
1: C1-C2-C3-C4 -49°; C3-C4-O5-H14 -1°; C1-C2-C6-C7 -120° | 0.00
2: C1-C2-C3-C4 -5°; C3-C4-O5-H14 -179°; C1-C2-C6-C7 1° | 3.23
3: C1-C2-C3-C4 -180°; C3-C4-O5-H14 180°; C1-C2-C6-C7 119° | 5.38

CC(C)c1n[nH]c2c1C[C@H]2O[C@H]1C[C@](C(F)F)(S(C)(=O)=O)CS1

1: C1-C2-C4-N5 -76°; C9-C10-O11-C12 -172°; C10-O11-C12-C13 -179°; C13-C14-C15-F16 -52°; C13-C14-S18-C19 81° | 0.00
2: C1-C2-C4-N5 -122°; C9-C10-O11-C12 177°; C10-O11-C12-C13 169°; C13-C14-C15-F16 64°; C13-C14-S18-C19 -172° | 0.57
3: C1-C2-C4-N5 116°; C9-C10-O11-C12 176°; C10-O11-C12-C13 169°; C13-C14-C15-F16 63°; C13-C14-S18-C19 62° | 0.79
4: C1-C2-C4-N5 -87°; C9-C10-O11-C12 -172°; C10-O11-C12-C13 -178°; C13-C14-C15-F16 -44°; C13-C14-S18-C19 58° | 1.47

CC(C)c1n[nH]c2c1C[C@H]2O[C@H]1C[C@@](C(F)F)(S(C)(=O)=O)CS1

1: C1-C2-C4-N5 -65°; C9-C10-O11-C12 -171°; C10-O11-C12-C13 -175°; C13-C14-C15-F16 58°; C13-C14-S18-C19 -34° | 0.00
2: C1-C2-C4-N5 127°; C9-C10-O11-C12 -172°; C10-O11-C12-C13 176°; C13-C14-C15-F16 -170°; C13-C14-S18-C19 169° | 0.24
3: C1-C2-C4-N5 0°; C9-C10-O11-C12 180°; C10-O11-C12-C13 171°; C13-C14-C15-F16 -62°; C13-C14-S18-C19 -51° | 0.59
4: C1-C2-C4-N5 123°; C9-C10-O11-C12 -77°; C10-O11-C12-C13 172°; C13-C14-C15-F16 -71°; C13-C14-S18-C19 59° | 1.04
5: C1-C2-C4-N5 1°; C9-C10-O11-C12 49°; C10-O11-C12-C13 74°; C13-C14-C15-F16 52°; C13-C14-S18-C19 -80°; hydrogen bond N6-H···O21 2.28 Å | 1.33